## Bond strengths, computed (gas phase, 298.15 K, ±0.5 kcal/mol)

### C[Si](C)(C)N1C=CC=CC1

| bond | radicals formed | bond dissociation enthalpy (kcal/mol) |
| --- | --- | --- |
| C-H | C[Si](C)(C)N1[CH]C=CC=C1 + hydrogen atom, [H] | 68.4 |
| N-Si | C[Si](C)C + C1=CC[N]C=C1 | 81.5 |
| C-Si | methyl radical, [CH3] + C[Si](C)N1C=CC=CC1 | 95.0 |
| C-H | [CH2][Si](C)(C)N1C=CC=CC1 + hydrogen atom, [H] | 101.1 |
| C-H | C[Si](C)(C)N1[C]=CC=CC1 + hydrogen atom, [H] | 107.2 |
| C-H | C[Si](C)(C)N1C=C[C]=CC1 + hydrogen atom, [H] | 110.6 |
| C-H | C[Si](C)(C)N1C=CC=[C]C1 + hydrogen atom, [H] | 111.3 |
| C-H | C[Si](C)(C)N1C=[C]C=CC1 + hydrogen atom, [H] | 115.5 |

### ClCN1C=CC=CC1

| bond | radicals formed | bond dissociation enthalpy (kcal/mol) |
| --- | --- | --- |
| C-N | [CH2]Cl + C1=CC[N]C=C1 | 63.9 |
| C-H | ClCN1[CH]C=CC=C1 + hydrogen atom, [H] | 69.8 |
| C-Cl | chlorine atom, [Cl] + [CH2]N1C=CC=CC1 | 77.8 |
| C-H | Cl[CH]N1C=CC=CC1 + hydrogen atom, [H] | 94.4 |
| C-H | ClCN1[C]=CC=CC1 + hydrogen atom, [H] | 111.2 |
| C-H | ClCN1C=C[C]=CC1 + hydrogen atom, [H] | 111.8 |
| C-H | ClCN1C=CC=[C]C1 + hydrogen atom, [H] | 112.4 |
| C-H | ClCN1C=[C]C=CC1 + hydrogen atom, [H] | 115.6 |

### Clc1ccc(N2C=CC=CC2)cc1

| bond | radicals formed | bond dissociation enthalpy (kcal/mol) |
| --- | --- | --- |
| C-H | Clc1ccc(N2[CH]C=CC=C2)cc1 + hydrogen atom, [H] | 68.6 |
| C-N | Clc1cc[c]cc1 + C1=CC[N]C=C1 | 78.4 |
| C-Cl | chlorine atom, [Cl] + [c]1ccc(N2C=CC=CC2)cc1 | 97.6 |
| C-H | Clc1ccc(N2[C]=CC=CC2)cc1 + hydrogen atom, [H] | 109.1 |
| C-H | Clc1ccc(N2C=C[C]=CC2)cc1 + hydrogen atom, [H] | 111.6 |
| C-H | Clc1ccc(N2C=CC=[C]C2)cc1 + hydrogen atom, [H] | 111.9 |
| C-H | Clc1c[c]c(N2C=CC=CC2)cc1 + hydrogen atom, [H] | 112.5 |
| C-H | Clc1[c]cc(N2C=CC=CC2)cc1 + hydrogen atom, [H] | 114.1 |
| C-H | Clc1ccc(N2C=[C]C=CC2)cc1 + hydrogen atom, [H] | 115.9 |

### FC(F)(F)N1C=CC=CC1

| bond | radicals formed | bond dissociation enthalpy (kcal/mol) |
| --- | --- | --- |
| C-H | FC(F)(F)N1[CH]C=CC=C1 + hydrogen atom, [H] | 71.4 |
| C-N | F[C](F)F + C1=CC[N]C=C1 | 74.9 |
| C-H | FC(F)(F)N1[C]=CC=CC1 + hydrogen atom, [H] | 111.6 |
| C-H | FC(F)(F)N1C=C[C]=CC1 + hydrogen atom, [H] | 112.1 |
| C-H | FC(F)(F)N1C=CC=[C]C1 + hydrogen atom, [H] | 112.7 |
| C-H | FC(F)(F)N1C=[C]C=CC1 + hydrogen atom, [H] | 115.7 |
| C-F | fluorine atom, [F] + F[C](F)N1C=CC=CC1 | 123.9 |

### FC(F)(F)c1ccc(N2C=CC=CC2)cc1

| bond | radicals formed | bond dissociation enthalpy (kcal/mol) |
| --- | --- | --- |
| C-H | FC(F)(F)c1ccc(N2[CH]C=CC=C2)cc1 + hydrogen atom, [H] | 68.7 |
| C-N | FC(F)(F)c1cc[c]cc1 + C1=CC[N]C=C1 | 79.1 |
| C-H | FC(F)(F)c1ccc(N2[C]=CC=CC2)cc1 + hydrogen atom, [H] | 109.4 |
| C-H | FC(F)(F)c1ccc(N2C=C[C]=CC2)cc1 + hydrogen atom, [H] | 111.8 |
| C-H | FC(F)(F)c1ccc(N2C=CC=[C]C2)cc1 + hydrogen atom, [H] | 112.1 |
| C-C | F[C](F)F + [c]1ccc(N2C=CC=CC2)cc1 | 112.1 |
| C-H | FC(F)(F)c1c[c]c(N2C=CC=CC2)cc1 + hydrogen atom, [H] | 112.8 |
| C-H | FC(F)(F)c1[c]cc(N2C=CC=CC2)cc1 + hydrogen atom, [H] | 113.8 |
| C-H | FC(F)(F)c1ccc(N2C=[C]C=CC2)cc1 + hydrogen atom, [H] | 115.9 |
| C-F | fluorine atom, [F] + F[C](F)c1ccc(N2C=CC=CC2)cc1 | 119.4 |

### FC(F)N1C=CC=CC1

| bond | radicals formed | bond dissociation enthalpy (kcal/mol) |
| --- | --- | --- |
| C-H | FC(F)N1[CH]C=CC=C1 + hydrogen atom, [H] | 70.6 |
| C-N | F[CH]F + C1=CC[N]C=C1 | 71.9 |
| C-H | F[C](F)N1C=CC=CC1 + hydrogen atom, [H] | 100.1 |
| C-H | FC(F)N1[C]=CC=CC1 + hydrogen atom, [H] | 109.1 |
| C-H | FC(F)N1C=C[C]=CC1 + hydrogen atom, [H] | 111.7 |
| C-H | FC(F)N1C=CC=[C]C1 + hydrogen atom, [H] | 112.4 |
| C-H | FC(F)N1C=[C]C=CC1 + hydrogen atom, [H] | 115.9 |
| C-F | fluorine atom, [F] + F[CH]N1C=CC=CC1 | 118.2 |

### Fc1ccc(N2C=CC=CC2)cc1

| bond | radicals formed | bond dissociation enthalpy (kcal/mol) |
| --- | --- | --- |
| C-H | Fc1ccc(N2[CH]C=CC=C2)cc1 + hydrogen atom, [H] | 68.5 |
| C-N | Fc1cc[c]cc1 + C1=CC[N]C=C1 | 77.9 |
| C-H | Fc1ccc(N2[C]=CC=CC2)cc1 + hydrogen atom, [H] | 108.9 |
| C-H | Fc1ccc(N2C=C[C]=CC2)cc1 + hydrogen atom, [H] | 111.5 |
| C-H | Fc1ccc(N2C=CC=[C]C2)cc1 + hydrogen atom, [H] | 111.9 |
| C-H | Fc1c[c]c(N2C=CC=CC2)cc1 + hydrogen atom, [H] | 112.8 |
| C-H | Fc1[c]cc(N2C=CC=CC2)cc1 + hydrogen atom, [H] | 114.9 |
| C-H | Fc1ccc(N2C=[C]C=CC2)cc1 + hydrogen atom, [H] | 116.0 |
| C-F | fluorine atom, [F] + [c]1ccc(N2C=CC=CC2)cc1 | 126.5 |

### N#CN1C=CC=CC1

| bond | radicals formed | bond dissociation enthalpy (kcal/mol) |
| --- | --- | --- |
| C-H | N#CN1[CH]C=CC=C1 + hydrogen atom, [H] | 70.7 |
| C-N | [C]#N + C1=CC[N]C=C1 | 88.6 |
| C-H | N#CN1C=C[C]=CC1 + hydrogen atom, [H] | 112.0 |
| C-H | N#CN1[C]=CC=CC1 + hydrogen atom, [H] | 112.3 |
| C-H | N#CN1C=CC=[C]C1 + hydrogen atom, [H] | 112.6 |
| C-H | N#CN1C=[C]C=CC1 + hydrogen atom, [H] | 115.9 |